Geometry of O=C1NC(=O)[C@H](C(F)F)[C@@H]1Br, C5H4BrF2NO2, computed (gas phase, Å, at the energy minimum)

15
O=C1NC(=O)[C@H](C(F)F)[C@@H]1Br
O 2.23 2.11 0.01
H 0.05 2.45 1.48
O -1.88 0.66 1.37
N 0.13 1.66 0.86
H 1.52 -0.08 -1.47
F -0.36 -2.36 -1.30
C -0.87 0.71 0.72
H -0.87 0.21 -1.33
C 1.08 0.01 -0.49
H -0.73 -2.10 0.64
F -2.27 -1.63 -0.53
Br 2.07 -1.21 0.67
C -0.43 -0.20 -0.42
C -0.94 -1.62 -0.31
C 1.27 1.40 0.12

Rotational constants (GHz): 0.983, 0.738, 0.499